Conformers of O=[N+]([O-])[C@@H]1N[C@@H](O)C[C@H](NO)C[C@@H]1OC(F)(F)F (calculated, gas phase, atoms numbered as in the SMILES, hydrogens last, from a machine-learned potential, ±0.1 kcal/mol)

conformer  shape                                                                                                                               ΔE (kcal/mol)
1          O1-N2-C4-N5 0°; N5-C6-O7-H22 -179°; C8-C9-N10-O11 48°; C9-N10-O11-H27 127°; C12-C13-O14-C15 100°; hydrogen bond N5-H···O1 2.07 Å    0.00
2          O1-N2-C4-N5 -4°; N5-C6-O7-H22 -67°; C8-C9-N10-O11 -179°; C9-N10-O11-H27 -124°; C12-C13-O14-C15 91°; hydrogen bond N5-H···O1 2.06 Å  0.45
3          O1-N2-C4-N5 -2°; N5-C6-O7-H22 -177°; C8-C9-N10-O11 -55°; C9-N10-O11-H27 -125°; C12-C13-O14-C15 92°; hydrogen bond N5-H···O1 2.06 Å  1.90
4          O1-N2-C4-N5 -88°; N5-C6-O7-H22 80°; C8-C9-N10-O11 66°; C9-N10-O11-H27 -127°; C12-C13-O14-C15 119°                                   2.34
5          O1-N2-C4-N5 -131°; N5-C6-O7-H22 -57°; C8-C9-N10-O11 166°; C9-N10-O11-H27 128°; C12-C13-O14-C15 133°                                 3.09